Geometry (calculated, isolated molecules, Å, at the energy minimum):

11
C3H6Cl2
H 0.5534 -1.6177 0.5993
H -0.7841 -1.1826 1.6749
C 0.4500 0.7049 -0.9648
Cl 1.3119 -0.5513 -1.8963
Cl -1.5068 1.4305 0.6717
H 1.1899 1.2504 -0.3857
C -0.5834 0.0705 -0.0571
H 0.6852 -0.1997 1.6535
H -1.3021 -0.4871 -0.6524
H -0.0182 1.3694 -1.6826
C 0.0041 -0.7873 1.0393
SMILES: C[C@@H](Cl)CCl